**Bond strengths (computed, gas phase, 298.15 K, some bonds left out, ±0.02 eV)**

Cc1ccc(S)o1

bond  radicals formed        bond dissociation enthalpy (eV)
C-H   Cc1c[c]c(S)o1 + [H]    5.209
C-H   Cc1[c]cc(S)o1 + [H]    5.190
C-C   [CH3] + Sc1cc[c]o1     4.891
C-S   Cc1cc[c]o1 + [SH]      4.117
C-H   [CH2]c1ccc(S)o1 + [H]  3.757
S-H   Cc1ccc([S])o1 + [H]    3.102

Clc1ccc(Br)o1

bond  radicals formed        bond dissociation enthalpy (eV)
C-H   Clc1[c]cc(Br)o1 + [H]  5.256
C-H   Clc1c[c]c(Br)o1 + [H]  5.253
C-Cl  [Cl] + Brc1cc[c]o1     4.383
C-Br  Clc1cc[c]o1 + [Br]     3.729

Clc1ccc(Cl)o1

bond  radicals formed        bond dissociation enthalpy (eV)
C-H   Clc1[c]cc(Cl)o1 + [H]  5.259
C-Cl  [Cl] + Clc1cc[c]o1     4.383

FC(F)(F)c1ccc(C2CC2)o1

bond  radicals formed                  bond dissociation enthalpy (eV)
C-C   FC(F)(F)c1cc[c]o1 + [CH]1CC1     5.318
C-H   FC(F)(F)c1[c]cc(C2CC2)o1 + [H]   5.241
C-H   FC(F)(F)c1c[c]c(C2CC2)o1 + [H]   5.219
C-F   [F] + F[C](F)c1ccc(C2CC2)o1      5.148
C-C   F[C](F)F + [c]1ccc(C2CC2)o1      5.018
C-H   FC(F)(F)c1ccc(C2[CH]C2)o1 + [H]  4.731
C-H   FC(F)(F)c1ccc([C]2CC2)o1 + [H]   4.173

Fc1ccc(C2CC2)o1

bond  radicals formed           bond dissociation enthalpy (eV)
C-F   [F] + [c]1ccc(C2CC2)o1    5.652
C-C   Fc1cc[c]o1 + [CH]1CC1     5.317
C-H   Fc1[c]cc(C2CC2)o1 + [H]   5.270
C-H   Fc1c[c]c(C2CC2)o1 + [H]   5.196
C-H   Fc1ccc(C2[CH]C2)o1 + [H]  4.736
C-H   Fc1ccc([C]2CC2)o1 + [H]   4.150

Fc1ccc(Cc2ccccc2)o1

bond  radicals formed               bond dissociation enthalpy (eV)
C-F   [F] + [c]1ccc(Cc2ccccc2)o1    5.657
C-H   Fc1[c]cc(Cc2ccccc2)o1 + [H]   5.279
C-H   Fc1c[c]c(Cc2ccccc2)o1 + [H]   5.224
C-H   Fc1ccc(Cc2cc[c]cc2)o1 + [H]   4.898
C-H   Fc1ccc(Cc2[c]cccc2)o1 + [H]   4.896
C-H   Fc1ccc(Cc2c[c]ccc2)o1 + [H]   4.887
C-C   Fc1cc[c]o1 + [CH2]c1ccccc1    4.393
C-C   [CH2]c1ccc(F)o1 + [c]1ccccc1  3.781
C-H   Fc1ccc([CH]c2ccccc2)o1 + [H]  3.454

N#Cc1ccc(CO)o1

bond  radicals formed           bond dissociation enthalpy (eV)
C-C   [C]#N + OCc1cc[c]o1       6.008
C-H   N#Cc1[c]cc(CO)o1 + [H]    5.246
C-H   N#Cc1c[c]c(CO)o1 + [H]    5.238
C-C   N#Cc1cc[c]o1 + [CH2]O     4.703
O-H   N#Cc1ccc(C[O])o1 + [H]    4.602
C-H   N#Cc1ccc([CH]O)o1 + [H]   3.453
C-O   [CH2]c1ccc(C#N)o1 + [OH]  3.335

N#Cc1ccc(S)o1

bond  radicals formed        bond dissociation enthalpy (eV)
C-C   [C]#N + Sc1cc[c]o1     5.965
C-H   N#Cc1c[c]c(S)o1 + [H]  5.251
C-S   N#Cc1cc[c]o1 + [SH]    4.111
S-H   N#Cc1ccc([S])o1 + [H]  3.230